## Conformers, calculated (gas phase, atoms numbered as in the SMILES, hydrogens last, ±0.004 eV)

### C[C@@]1(C(=O)[C@@H]2CCCCCCS2)CC[C@@H](Cc2cnc(NN)s2)C1

conformer: shape | relative energy (eV)
1: C1-C2-C3-O4 16°; C2-C3-C5-C6 -132°; C14-C15-C16-C17 -68°; C15-C16-C17-C18 -105°; N19-C20-N21-N22 -14° | 0.000
2: C1-C2-C3-O4 141°; C2-C3-C5-C6 -138°; C14-C15-C16-C17 62°; C15-C16-C17-C18 99°; N19-C20-N21-N22 15° | 0.020
3: C1-C2-C3-O4 -170°; C2-C3-C5-C6 -158°; C14-C15-C16-C17 -70°; C15-C16-C17-C18 -112°; N19-C20-N21-N22 -158° | 0.045
4: C1-C2-C3-O4 -157°; C2-C3-C5-C6 -164°; C14-C15-C16-C17 -61°; C15-C16-C17-C18 115°; N19-C20-N21-N22 14° | 0.088
5: C1-C2-C3-O4 146°; C2-C3-C5-C6 -60°; C14-C15-C16-C17 -180°; C15-C16-C17-C18 -107°; N19-C20-N21-N22 -15° | 0.148

### C[C@@]1(C(=O)[C@@H]2CCCCCCS2)CC[C@H](Cc2cnc(NN)s2)C1

1: C1-C2-C3-O4 -57°; C2-C3-C5-C6 -153°; C14-C15-C16-C17 -175°; C15-C16-C17-C18 119°; N19-C20-N21-N22 -13° | 0.000
2: C1-C2-C3-O4 -172°; C2-C3-C5-C6 -157°; C14-C15-C16-C17 -177°; C15-C16-C17-C18 119°; N19-C20-N21-N22 -158° | 0.015
3: C1-C2-C3-O4 -160°; C2-C3-C5-C6 -164°; C14-C15-C16-C17 62°; C15-C16-C17-C18 -114°; N19-C20-N21-N22 -15° | 0.055
4: C1-C2-C3-O4 61°; C2-C3-C5-C6 -159°; C14-C15-C16-C17 60°; C15-C16-C17-C18 -114°; N19-C20-N21-N22 159° | 0.071
5: C1-C2-C3-O4 73°; C2-C3-C5-C6 -158°; C14-C15-C16-C17 -177°; C15-C16-C17-C18 117°; N19-C20-N21-N22 14° | 0.080

### C[C@@]1(C(=O)[C@H]2CCCCCCS2)CC[C@@H](Cc2cnc(NN)s2)C1

1: C1-C2-C3-O4 104°; C2-C3-C5-C6 131°; C14-C15-C16-C17 -66°; C15-C16-C17-C18 -103°; N19-C20-N21-N22 14° | 0.000
2: C1-C2-C3-O4 4°; C2-C3-C5-C6 124°; C14-C15-C16-C17 -173°; C15-C16-C17-C18 10°; N19-C20-N21-N22 14° | 0.024
3: C1-C2-C3-O4 169°; C2-C3-C5-C6 157°; C14-C15-C16-C17 -61°; C15-C16-C17-C18 118°; N19-C20-N21-N22 -14° | 0.037
4: C1-C2-C3-O4 2°; C2-C3-C5-C6 125°; C14-C15-C16-C17 -174°; C15-C16-C17-C18 13°; N19-C20-N21-N22 -160° | 0.055
5: C1-C2-C3-O4 177°; C2-C3-C5-C6 155°; C14-C15-C16-C17 -67°; C15-C16-C17-C18 -22°; N19-C20-N21-N22 157° | 0.066

### C[C@@]1(C(=O)[C@H]2CCCCCCS2)CC[C@H](Cc2cnc(NN)s2)C1

1: C1-C2-C3-O4 -14°; C2-C3-C5-C6 130°; C14-C15-C16-C17 -176°; C15-C16-C17-C18 113°; N19-C20-N21-N22 -159° | 0.000
2: C1-C2-C3-O4 -111°; C2-C3-C5-C6 126°; C14-C15-C16-C17 -53°; C15-C16-C17-C18 -84°; N19-C20-N21-N22 15° | 0.084
3: C1-C2-C3-O4 -8°; C2-C3-C5-C6 132°; C14-C15-C16-C17 -176°; C15-C16-C17-C18 117°; N19-C20-N21-N22 14° | 0.088
4: C1-C2-C3-O4 -9°; C2-C3-C5-C6 132°; C14-C15-C16-C17 179°; C15-C16-C17-C18 -15°; N19-C20-N21-N22 14° | 0.141
5: C1-C2-C3-O4 107°; C2-C3-C5-C6 130°; C14-C15-C16-C17 68°; C15-C16-C17-C18 4°; N19-C20-N21-N22 -15° | 0.144